Calculated bond dissociation enthalpy by substituent (gas phase, 298.15 K, machine-learned potential, ±2 kJ/mol):

substituent: molecule; product; bond dissociation enthalpy (kJ/mol)
- H: N#CC(=O)CCC=O; N#CC(=O)C[CH]C=O + [H]; 390
- acetyl: CC(=O)C(=O)CCC(=O)C#N; CC(=O)C(=O)[CH]CC(=O)C#N + [H]; 391
- methyl: CC(=O)CCC(=O)C#N; CC(=O)[CH]CC(=O)C#N + [H]; 396
- 2-thienyl: N#CC(=O)CCC(=O)c1cccs1; N#CC(=O)C[CH]C(=O)c1cccs1 + [H]; 396
- trifluoromethoxy: N#CC(=O)CCC(=O)OC(F)(F)F; N#CC(=O)C[CH]C(=O)OC(F)(F)F + [H]; 406